# Bond lengths and angles (computed, gas phase, atoms numbered as in the SMILES, hydrogens last)

## CCc1cccc(C(=O)OCC(=O)O)c1

| bond | length (Å) |
| --- | --- |
| C1-C2 | 1.528 |
| C2-C3 | 1.504 |
| C3:C4 | 1.396 |
| C4:C5 | 1.391 |
| C5:C6 | 1.389 |
| C6:C7 | 1.394 |
| C7-C8 | 1.482 |
| C8=O9 | 1.205 |
| C8-O10 | 1.354 |
| O10-C11 | 1.412 |
| C11-C12 | 1.512 |
| C12=O13 | 1.197 |
| C12-O14 | 1.346 |
| C7:C15 | 1.393 |
| C15:C3 | 1.391 |

| angle | value (degrees) |
| --- | --- |
| C1-C2-C3 | 111.8 |
| C2-C3-C4 | 120.9 |
| C2-C3-C15 | 120.7 |
| C4-C3-C15 | 118.4 |
| C3-C4-C5 | 121.1 |
| C4-C5-C6 | 120.2 |
| C5-C6-C7 | 119.2 |
| C6-C7-C8 | 122.0 |
| C6-C7-C15 | 120.3 |
| C8-C7-C15 | 117.6 |
| C7-C8-O9 | 125.1 |
| C7-C8-O10 | 112.4 |
| O9-C8-O10 | 122.5 |
| C8-O10-C11 | 113.9 |

## C[P@](CF)c1nc(O)nn1C(F)(F)F

| bond | length (Å) |
| --- | --- |
| C1-P2 | 1.826 |
| P2-C3 | 1.846 |
| C3-F4 | 1.387 |
| P2-C5 | 1.832 |
| C5:N6 | 1.321 |
| N6:C7 | 1.360 |
| C7-O8 | 1.332 |
| C7:N9 | 1.310 |
| N9:N10 | 1.369 |
| N10-C11 | 1.422 |
| C11-F12 | 1.329 |
| C11-F13 | 1.315 |
| C11-F14 | 1.329 |
| N10:C5 | 1.364 |

| angle | value (degrees) |
| --- | --- |
| C1-P2-C3 | 99.3 |
| C1-P2-C5 | 97.7 |
| C3-P2-C5 | 98.2 |
| P2-C3-F4 | 113.3 |
| P2-C5-N6 | 123.8 |
| P2-C5-N10 | 127.9 |
| N6-C5-N10 | 108.2 |
| C5-N6-C7 | 103.6 |
| N6-C7-O8 | 122.4 |
| N6-C7-N9 | 116.3 |
| O8-C7-N9 | 121.3 |
| C7-N9-N10 | 100.9 |
| N9-N10-C11 | 117.6 |
| N9-N10-C5 | 111.0 |

## O=S(=O)(Nc1cccnn1)c1cnncc1/N=C/c1nnn[nH]1

| bond | length (Å) |
| --- | --- |
| O1=S2 | 1.420 |
| S2=O3 | 1.422 |
| S2-N4 | 1.642 |
| N4-C5 | 1.400 |
| C5:C6 | 1.399 |
| C6:C7 | 1.373 |
| C7:C8 | 1.397 |
| C8:N9 | 1.324 |
| N9:N10 | 1.332 |
| S2-C11 | 1.773 |
| C11:C12 | 1.395 |
| C12:N13 | 1.330 |
| N13:N14 | 1.333 |
| N14:C15 | 1.325 |
| C15:C16 | 1.404 |
| C16-N17 | 1.388 |
| N17=C18 | 1.276 |
| C18-C19 | 1.450 |
| C19:N20 | 1.317 |
| N20:N21 | 1.353 |
| N21:N22 | 1.299 |
| N22:N23 | 1.334 |
| N10:C5 | 1.330 |
| C16:C11 | 1.387 |
| N23:C19 | 1.342 |

| angle | value (degrees) |
| --- | --- |
| O1-S2-O3 | 122.4 |
| O1-S2-N4 | 104.5 |
| O1-S2-C11 | 108.1 |
| O3-S2-N4 | 108.3 |
| O3-S2-C11 | 105.8 |
| N4-S2-C11 | 107.1 |
| S2-N4-C5 | 124.7 |
| N4-C5-C6 | 123.0 |
| N4-C5-N10 | 113.6 |
| C6-C5-N10 | 123.4 |
| C5-C6-C7 | 116.0 |
| C6-C7-C8 | 118.2 |
| C7-C8-N9 | 123.1 |
| C8-N9-N10 | 119.0 |

## CN(C)c1cc(S)cc(-c2ccccc2)c1

| bond | length (Å) |
| --- | --- |
| C1-N2 | 1.448 |
| N2-C3 | 1.448 |
| N2-C4 | 1.386 |
| C4:C5 | 1.403 |
| C5:C6 | 1.391 |
| C6-S7 | 1.765 |
| C6:C8 | 1.390 |
| C8:C9 | 1.395 |
| C9-C10 | 1.480 |
| C10:C11 | 1.397 |
| C11:C12 | 1.389 |
| C12:C13 | 1.390 |
| C13:C14 | 1.391 |
| C14:C15 | 1.390 |
| C9:C16 | 1.393 |
| C16:C4 | 1.404 |
| C15:C10 | 1.397 |

| angle | value (degrees) |
| --- | --- |
| C1-N2-C3 | 116.0 |
| C1-N2-C4 | 117.8 |
| C3-N2-C4 | 117.8 |
| N2-C4-C5 | 120.8 |
| N2-C4-C16 | 121.0 |
| C5-C4-C16 | 118.1 |
| C4-C5-C6 | 120.4 |
| C5-C6-S7 | 116.8 |
| C5-C6-C8 | 121.0 |
| S7-C6-C8 | 122.2 |
| C6-C8-C9 | 119.1 |
| C8-C9-C10 | 119.9 |
| C8-C9-C16 | 120.1 |
| C10-C9-C16 | 119.9 |

## C/N=C(/Cc1ccc(N)cc1)C1CC1

| bond | length (Å) |
| --- | --- |
| C1-N2 | 1.456 |
| N2=C3 | 1.278 |
| C3-C4 | 1.510 |
| C4-C5 | 1.512 |
| C5:C6 | 1.391 |
| C6:C7 | 1.391 |
| C7:C8 | 1.394 |
| C8-N9 | 1.399 |
| C8:C10 | 1.398 |
| C10:C11 | 1.387 |
| C3-C12 | 1.490 |
| C12-C13 | 1.506 |
| C13-C14 | 1.494 |
| C11:C5 | 1.396 |
| C14-C12 | 1.519 |

| angle | value (degrees) |
| --- | --- |
| C1-N2-C3 | 118.4 |
| N2-C3-C4 | 116.7 |
| N2-C3-C12 | 123.6 |
| C4-C3-C12 | 119.7 |
| C3-C4-C5 | 112.5 |
| C4-C5-C6 | 122.0 |
| C4-C5-C11 | 120.2 |
| C6-C5-C11 | 117.8 |
| C5-C6-C7 | 121.4 |
| C6-C7-C8 | 120.4 |
| C7-C8-N9 | 120.8 |
| C7-C8-C10 | 118.5 |
| N9-C8-C10 | 120.6 |
| C8-C10-C11 | 120.6 |

## C/N=C(\Cc1ccc(N)cc1)C1CC1

| bond | length (Å) |
| --- | --- |
| C1-N2 | 1.453 |
| N2=C3 | 1.274 |
| C3-C4 | 1.512 |
| C4-C5 | 1.512 |
| C5:C6 | 1.394 |
| C6:C7 | 1.388 |
| C7:C8 | 1.396 |
| C8-N9 | 1.398 |
| C8:C10 | 1.395 |
| C10:C11 | 1.388 |
| C3-C12 | 1.487 |
| C12-C13 | 1.505 |
| C13-C14 | 1.492 |
| C11:C5 | 1.393 |
| C14-C12 | 1.513 |

| angle | value (degrees) |
| --- | --- |
| C1-N2-C3 | 120.0 |
| N2-C3-C4 | 126.6 |
| N2-C3-C12 | 118.8 |
| C4-C3-C12 | 114.5 |
| C3-C4-C5 | 112.0 |
| C4-C5-C6 | 121.2 |
| C4-C5-C11 | 121.0 |
| C6-C5-C11 | 117.8 |
| C5-C6-C7 | 121.2 |
| C6-C7-C8 | 120.6 |
| C7-C8-N9 | 120.7 |
| C7-C8-C10 | 118.5 |
| N9-C8-C10 | 120.7 |
| C8-C10-C11 | 120.4 |